Conformers of CO[C@H]1CC(=O)NC1=O (computed, isolated molecules, atoms numbered as in the SMILES, hydrogens last, from a machine-learned potential, ±0.004 eV)

conformer: shape | relative energy (eV)
1: C1-O2-C3-C4 170° | 0.000
2: C1-O2-C3-C4 76° | 0.076
3: C1-O2-C3-C4 -70° | 0.085